## Bonds broken and formed, computed (gas phase, 298.15 K, bond dissociation enthalpies in kJ/mol, machine-learned potential, ±2 kJ/mol)

CC(C=O)CCCc1ccccc1 + water, O → phenol, Oc1ccccc1 + CCCC(C)C=O
Broken: C-C in CC(C=O)CCCc1ccccc1 432, O-H in water, O 496
Formed: C-O in phenol, Oc1ccccc1 466, C-H in CCCC(C)C=O 425
ΔH = 928 - 891 = 37 kJ/mol

CN(C)CN=CCc1ccccc1 + hydrogen bromide, Br → BrCc1ccccc1 + C=NCN(C)C
Broken: C-C in CN(C)CN=CCc1ccccc1 326, Br-H in hydrogen bromide, Br 365
Formed: C-Br in BrCc1ccccc1 245, C-H in C=NCN(C)C 403
ΔH = 691 - 648 = 43 kJ/mol

lactic acid, CC(O)C(=O)O + water, O → O=C(O)C(O)O + methane, C
Broken: C-C in lactic acid, CC(O)C(=O)O 317, O-H in water, O 496
Formed: C-O in O=C(O)C(O)O 349, C-H in methane, C 438
ΔH = 813 - 787 = 26 kJ/mol

COCC=CC(C)C + water, O → COCC=CC(C)O + methane, C
Broken: C-C in COCC=CC(C)C 312, O-H in water, O 496
Formed: C-O in COCC=CC(C)O 341, C-H in methane, C 438
ΔH = 808 - 779 = 29 kJ/mol

C#Cc1cc(C=C)no1 + bromine, BrBr → C#Cc1cc(Br)no1 + C=CBr
Broken: C-C in C#Cc1cc(C=C)no1 510, Br-Br in bromine, BrBr 192
Formed: C-Br in C#Cc1cc(Br)no1 347, C-Br in C=CBr 334
ΔH = 702 - 681 = 21 kJ/mol